Calculated geometry and vibrations (isolated molecules, Å, at the energy minimum)

C=C[C@@H](S/C=C/C(F)F)B(O)O, C6H9BF2O2S

21
C6H9BF2O2S
C -1.05 -1.39 1.92
C 0.09 -1.48 1.23
C 0.18 -1.32 -0.25
S 1.15 0.17 -0.70
C 0.10 1.42 -0.11
C 0.18 2.70 -0.49
C -0.71 3.72 0.11
F -1.42 4.36 -0.86
F 0.02 4.68 0.74
B 0.82 -2.55 -1.02
O 0.89 -3.74 -0.38
O 1.27 -2.46 -2.30
H -1.07 -1.52 2.99
H -1.99 -1.20 1.41
H 1.02 -1.67 1.75
H -0.82 -1.17 -0.66
H -0.62 1.11 0.64
H 0.88 3.05 -1.24
H -1.42 3.31 0.83
H 1.25 -4.44 -0.93
H 1.22 -1.57 -2.66

Harmonic vibrations (cm^-1): 25, 35, 46, 61, 84, 100, 160, 184, 207, 230, 282, 334, 376, 398, 443, 473, 505, 552, 582, 603, 645, 654, 776, 818, 847, 868, 934, 969, 972, 1014, 1028, 1040, 1081, 1098, 1141, 1155, 1166, 1247, 1251, 1309, 1324, 1370, 1375, 1415, 1446, 1460, 1676, 1683, 3025, 3099, 3140, 3148, 3168, 3187, 3238, 3835, 3849
Zero-point energy: 96.0 kcal/mol
Entropy at 298.15 K (vibrations below 60 cm^-1 counted as 60): 496.7 J/(mol K)
Rotational constants (GHz): 1.625, 0.305, 0.275

C=C[C@@H](S/C=C\C(F)F)B(O)O, C6H9BF2O2S

21
C6H9BF2O2S
C -2.28 -1.51 0.34
C -1.61 -0.51 -0.24
C -1.05 0.66 0.50
S 0.74 0.81 0.23
C 1.28 -0.79 0.67
C 2.42 -1.35 0.28
C 3.37 -0.72 -0.67
F 3.84 -1.65 -1.54
F 4.46 -0.22 -0.01
B -1.74 2.00 -0.02
O -1.34 2.65 -1.14
O -2.79 2.48 0.69
H -2.45 -1.52 1.41
H -2.69 -2.32 -0.24
H -1.45 -0.53 -1.31
H -1.24 0.55 1.57
H 0.62 -1.32 1.35
H 2.71 -2.32 0.66
H 2.93 0.10 -1.24
H -0.56 2.26 -1.56
H -3.17 3.26 0.28

Harmonic vibrations (cm^-1): 19, 27, 38, 51, 75, 92, 149, 184, 206, 264, 272, 363, 377, 417, 492, 505, 537, 552, 590, 640, 646, 680, 735, 758, 782, 860, 937, 955, 958, 1015, 1030, 1040, 1072, 1090, 1126, 1142, 1163, 1227, 1256, 1323, 1346, 1367, 1381, 1429, 1452, 1459, 1668, 1678, 3076, 3101, 3144, 3153, 3175, 3199, 3242, 3841, 3851
Zero-point energy: 96.1 kcal/mol
Entropy at 298.15 K (vibrations below 60 cm^-1 counted as 60): 495.6 J/(mol K)
Rotational constants (GHz): 1.481, 0.351, 0.314

C=CCCc1cccc(OC(F)(F)F)c1, C11H11F3O

26
C11H11F3O
C -2.80 1.74 2.91
C -2.71 0.44 2.62
C -1.89 -0.17 1.52
C -1.09 0.84 0.69
C -0.30 0.15 -0.39
C -0.87 -0.13 -1.63
C -0.15 -0.81 -2.61
C 1.15 -1.22 -2.37
C 1.71 -0.94 -1.13
O 3.01 -1.40 -0.86
C 4.00 -0.53 -1.09
F 5.14 -1.14 -0.83
F 3.93 0.56 -0.32
F 4.03 -0.11 -2.36
C 1.01 -0.27 -0.14
H -2.26 2.49 2.35
H -3.42 2.08 3.72
H -3.28 -0.26 3.22
H -1.20 -0.90 1.96
H -2.54 -0.74 0.86
H -0.42 1.40 1.34
H -1.78 1.55 0.23
H -1.88 0.19 -1.83
H -0.61 -1.01 -3.57
H 1.73 -1.75 -3.11
H 1.49 -0.08 0.81

Harmonic vibrations (cm^-1): 20, 25, 47, 71, 86, 102, 169, 204, 254, 271, 293, 347, 389, 459, 489, 497, 522, 561, 578, 619, 639, 643, 699, 717, 783, 790, 812, 884, 900, 926, 933, 944, 979, 994, 1007, 1021, 1025, 1042, 1105, 1127, 1175, 1178, 1185, 1208, 1260, 1274, 1302, 1305, 1311, 1329, 1331, 1339, 1400, 1458, 1479, 1481, 1506, 1526, 1638, 1659, 1693, 3018, 3043, 3048, 3093, 3146, 3158, 3176, 3196, 3200, 3220, 3242
Zero-point energy: 125.2 kcal/mol
Entropy at 298.15 K (vibrations below 60 cm^-1 counted as 60): 497.3 J/(mol K)
Rotational constants (GHz): 1.205, 0.266, 0.234